Bond lengths and angles, calculated (gas phase, atoms numbered as in the SMILES, hydrogens last)

CC(C)c1cnc(C(F)(F)F)cc1Br

bond,length (Å)
C1-C2,1.525
C2-C3,1.531
C2-C4,1.509
C4:C5,1.401
C5:N6,1.329
N6:C7,1.330
C7-C8,1.510
C8-F9,1.332
C8-F10,1.332
C8-F11,1.338
C7:C12,1.384
C12:C13,1.389
C13-Br14,1.888
C13:C4,1.393

angle,value (degrees)
C1-C2-C3,110.5
C1-C2-C4,113.4
C3-C2-C4,109.8
C2-C4-C5,121.7
C2-C4-C13,123.0
C5-C4-C13,115.3
C4-C5-N6,125.2
C5-N6-C7,117.0
N6-C7-C8,114.8
N6-C7-C12,124.2
C8-C7-C12,121.1
C7-C8-F9,111.4
C7-C8-F10,111.4
C7-C8-F11,111.3

Nc1ccc(CC(=O)/C=C/C(=O)O)cc1

bond,length (Å)
N1-C2,1.395
C2:C3,1.395
C3:C4,1.389
C4:C5,1.392
C5-C6,1.509
C6-C7,1.512
C7=O8,1.213
C7-C9,1.493
C9=C10,1.335
C10-C11,1.479
C11=O12,1.205
C11-O13,1.348
C5:C14,1.396
C14:C15,1.386
C15:C2,1.397

angle,value (degrees)
N1-C2-C3,120.7
N1-C2-C15,120.6
C3-C2-C15,118.6
C2-C3-C4,120.4
C3-C4-C5,121.2
C4-C5-C6,121.9
C4-C5-C14,118.1
C6-C5-C14,120.0
C5-C6-C7,109.7
C6-C7-O8,122.5
C6-C7-C9,116.0
O8-C7-C9,121.6
C7-C9-C10,121.0
C9-C10-C11,120.3

C#C[C@]1([N+](=O)[O-])[C@H](B(O)O)[C@@]1(S)S(N)(=O)=O

bond,length (Å)
C1#C2,1.204
C2-C3,1.436
C3-N4,1.507
N4=O5,1.208
N4-O6,1.224
C3-C7,1.502
C7-B8,1.580
B8-O9,1.354
B8-O10,1.355
C7-C11,1.524
C11-S12,1.788
C11-S13,1.794
S13-N14,1.616
S13=O15,1.423
S13=O16,1.423
C11-C3,1.507

angle,value (degrees)
C1-C2-C3,179.8
C2-C3-N4,110.0
C2-C3-C7,122.7
C2-C3-C11,120.1
N4-C3-C7,117.6
N4-C3-C11,118.2
C7-C3-C11,60.9
C3-N4-O5,117.6
C3-N4-O6,115.9
O5-N4-O6,126.4
C3-C7-B8,122.5
C3-C7-C11,59.7
B8-C7-C11,125.4
C7-B8-O9,125.0

CC#CCC(=O)/C=C/[C@H]1CO1

bond,length (Å)
C1-C2,1.460
C2#C3,1.206
C3-C4,1.461
C4-C5,1.524
C5=O6,1.213
C5-C7,1.483
C7=C8,1.336
C8-C9,1.474
C9-C10,1.470
C10-O11,1.426
O11-C9,1.424

angle,value (degrees)
C1-C2-C3,179.2
C2-C3-C4,178.6
C3-C4-C5,112.9
C4-C5-O6,120.5
C4-C5-C7,116.7
O6-C5-C7,122.8
C5-C7-C8,120.3
C7-C8-C9,123.6
C8-C9-C10,120.7
C8-C9-O11,116.9
C10-C9-O11,59.0
C9-C10-O11,58.9
C10-O11-C9,62.1